# Enthalpies of homolysis (computed, gas phase, 298.15 K, some bonds left out, ±0.02 eV)

## N#Cc1ccc(C2C=CCCC2)cc1

| bond | radicals formed | enthalpy of homolysis (eV) |
| --- | --- | --- |
| C-C | [C]#N + [c]1ccc(C2C=CCCC2)cc1 | 5.834 |
| C-H | N#Cc1[c]cc(C2C=CCCC2)cc1 + [H] | 4.952 |
| C-H | N#Cc1c[c]c(C2C=CCCC2)cc1 + [H] | 4.910 |
| C-H | N#Cc1ccc(C2[C]=CCCC2)cc1 + [H] | 4.769 |
| C-H | N#Cc1ccc(C2C=[C]CCC2)cc1 + [H] | 4.741 |
| C-H | N#Cc1ccc(C2[CH]CCC=C2)cc1 + [H] | 4.310 |
| C-H | N#Cc1ccc(C2C=CC[CH]C2)cc1 + [H] | 4.288 |
| C-C | N#Cc1cc[c]cc1 + [CH]1C=CCCC1 | 3.818 |
| C-H | N#Cc1ccc(C2C=C[CH]CC2)cc1 + [H] | 3.649 |
| C-H | N#Cc1ccc([C]2C=CCCC2)cc1 + [H] | 3.332 |

## COc1ccc(-c2ccc(C3CC3)s2)cc1

| bond | radicals formed | enthalpy of homolysis (eV) |
| --- | --- | --- |
| C-C | COc1cc[c]cc1 + [c]1ccc(C2CC2)s1 | 5.381 |
| C-C | COc1ccc(-c2cc[c]s2)cc1 + [CH]1CC1 | 5.078 |
| C-H | COc1ccc(-c2c[c]c(C3CC3)s2)cc1 + [H] | 4.992 |
| C-H | COc1ccc(-c2[c]cc(C3CC3)s2)cc1 + [H] | 4.975 |
| C-H | COc1[c]cc(-c2ccc(C3CC3)s2)cc1 + [H] | 4.879 |
| C-H | COc1c[c]c(-c2ccc(C3CC3)s2)cc1 + [H] | 4.876 |
| C-H | COc1ccc(-c2ccc(C3[CH]C3)s2)cc1 + [H] | 4.700 |
| C-O | C[O] + [c]1ccc(-c2ccc(C3CC3)s2)cc1 | 4.424 |
| C-H | [CH2]Oc1ccc(-c2ccc(C3CC3)s2)cc1 + [H] | 4.229 |
| C-H | COc1ccc(-c2ccc([C]3CC3)s2)cc1 + [H] | 4.033 |
| C-O | [CH3] + [O]c1ccc(-c2ccc(C3CC3)s2)cc1 | 2.622 |

## O=C(OCCO)c1cccc(Cl)c1

| bond | radicals formed | enthalpy of homolysis (eV) |
| --- | --- | --- |
| C-H | O=C(OCCO)c1[c]c(Cl)ccc1 + [H] | 4.998 |
| C-H | O=C(OCCO)c1cc[c]c(Cl)c1 + [H] | 4.972 |
| C-H | O=C(OCCO)c1[c]ccc(Cl)c1 + [H] | 4.960 |
| C-H | O=C(OCCO)c1c[c]cc(Cl)c1 + [H] | 4.916 |
| C-C | O=[C]OCCO + Clc1c[c]ccc1 | 4.658 |
| O-H | [O]CCOC(=O)c1cccc(Cl)c1 + [H] | 4.629 |
| C-O | O=[C]c1cccc(Cl)c1 + [O]CCO | 4.363 |
| C-H | O=C(O[CH]CO)c1cccc(Cl)c1 + [H] | 4.302 |
| C-Cl | O=C(OCCO)c1c[c]ccc1 + [Cl] | 4.189 |
| C-O | [CH2]COC(=O)c1cccc(Cl)c1 + [OH] | 4.141 |
| C-H | O=C(OC[CH]O)c1cccc(Cl)c1 + [H] | 3.956 |
| C-O | [O]C(=O)c1cccc(Cl)c1 + [CH2]CO | 3.946 |
| C-C | [CH2]OC(=O)c1cccc(Cl)c1 + [CH2]O | 3.780 |

## CC(=O)NCCOC(F)(F)F

| bond | radicals formed | enthalpy of homolysis (eV) |
| --- | --- | --- |
| C-F | CC(=O)NCCO[C](F)F + [F] | 5.566 |
| N-H | CC(=O)[N]CCOC(F)(F)F + [H] | 4.732 |
| C-O | CC(=O)NCC[O] + F[C](F)F | 4.548 |
| C-O | [CH2]CNC(C)=O + [O]C(F)(F)F | 4.364 |
| C-H | CC(=O)NC[CH]OC(F)(F)F + [H] | 4.350 |
| C-H | [CH2]C(=O)NCCOC(F)(F)F + [H] | 4.273 |
| C-N | C[C]=O + [NH]CCOC(F)(F)F | 4.230 |
| C-N | CC([NH])=O + [CH2]COC(F)(F)F | 4.226 |
| C-H | CC(=O)N[CH]COC(F)(F)F + [H] | 4.117 |
| C-C | [CH3] + O=[C]NCCOC(F)(F)F | 3.878 |
| C-C | [CH2]NC(C)=O + [CH2]OC(F)(F)F | 3.713 |

## O=C(OCCl)C(O)C1CC1

| bond | radicals formed | enthalpy of homolysis (eV) |
| --- | --- | --- |
| O-H | [O]C(C(=O)OCCl)C1CC1 + [H] | 4.790 |
| C-H | O=C(OCCl)C(O)C1[CH]C1 + [H] | 4.733 |
| C-H | O=C(OCCl)C(O)[C]1CC1 + [H] | 4.699 |
| C-H | O=C(O[CH]Cl)C(O)C1CC1 + [H] | 4.283 |
| C-O | O=[C]C(O)C1CC1 + [O]CCl | 4.241 |
| C-C | O=[C]OCCl + O[CH]C1CC1 | 3.891 |
| C-O | O=C([CH]C1CC1)OCCl + [OH] | 3.790 |
| C-C | O=C([CH]O)OCCl + [CH]1CC1 | 3.668 |
| C-Cl | [CH2]OC(=O)C(O)C1CC1 + [Cl] | 3.570 |
| C-H | O=C(OCCl)[C](O)C1CC1 + [H] | 3.527 |

## O=S(=O)(O)CCF

| bond | radicals formed | enthalpy of homolysis (eV) |
| --- | --- | --- |
| C-F | [CH2]CS(=O)(=O)O + [F] | 4.866 |
| O-H | [O]S(=O)(=O)CCF + [H] | 4.782 |
| C-H | O=S(=O)(O)[CH]CF + [H] | 4.470 |
| C-H | O=S(=O)(O)C[CH]F + [H] | 4.336 |
| C-C | [CH2]S(=O)(=O)O + [CH2]F | 4.098 |
| O-S | O=[S](=O)CCF + [OH] | 3.953 |
| C-S | O=[S](=O)O + [CH2]CF | 3.421 |

## CS(=O)(=O)C1CCN(Br)C(=O)C1

| bond | radicals formed | enthalpy of homolysis (eV) |
| --- | --- | --- |
| C-H | [CH2]S(=O)(=O)C1CCN(Br)C(=O)C1 + [H] | 4.546 |
| C-H | CS(=O)(=O)C1[CH]CN(Br)C(=O)C1 + [H] | 4.336 |
| C-H | CS(=O)(=O)[C]1CCN(Br)C(=O)C1 + [H] | 4.251 |
| C-H | CS(=O)(=O)C1[CH]C(=O)N(Br)CC1 + [H] | 4.098 |
| C-H | CS(=O)(=O)C1C[CH]N(Br)C(=O)C1 + [H] | 4.035 |
| C-S | [CH3] + O=C1CC([S](=O)=O)CCN1Br | 3.140 |
| C-S | C[S](=O)=O + O=C1C[CH]CCN1Br | 3.055 |
| Br-N | CS(=O)(=O)C1CC[N]C(=O)C1 + [Br] | 2.340 |

## C#CC1NC1C=O

| bond | radicals formed | enthalpy of homolysis (eV) |
| --- | --- | --- |
| C-H | [C]#CC1NC1C=O + [H] | 5.797 |
| C-C | [C]#C + O=CC1[CH]N1 | 5.587 |
| C-H | C#CC1N[C]1C=O + [H] | 4.314 |
| N-H | C#CC1[N]C1C=O + [H] | 4.252 |
| C-H | C#C[C]1NC1C=O + [H] | 4.240 |
| C-H | C#CC1NC1[C]=O + [H] | 3.966 |
| C-C | C#CC1[CH]N1 + [CH]=O | 3.898 |